# Isomers (computed, isolated molecules, 298.15 K, ±0.3 kcal/mol)

## C10H14NP

{"isomer": "CP(C)C/N=C/c1ccccc1", "enthalpy_above_the_lowest_of_these_kcal_per_mol": 0.0}
{"isomer": "CP(C)C/N=C\\c1ccccc1", "enthalpy_above_the_lowest_of_these_kcal_per_mol": 6.0}

## C17H36N2OSSi

{"isomer": "C[Si](C)(C)[C@H]1CC[C@H](CO[C@H]2CCN[C@@H](CN)CC2)CCS1", "enthalpy_above_the_lowest_of_these_kcal_per_mol": 0.0}
{"isomer": "C[Si](C)(C)[C@H]1CC[C@H](CO[C@@H]2CCN[C@H](CN)CC2)CCS1", "enthalpy_above_the_lowest_of_these_kcal_per_mol": 0.1}
{"isomer": "C[Si](C)(C)[C@H]1CC[C@H](CO[C@@H]2CCN[C@@H](CN)CC2)CCS1", "enthalpy_above_the_lowest_of_these_kcal_per_mol": 0.2}
{"isomer": "C[Si](C)(C)[C@H]1CC[C@H](CO[C@H]2CCN[C@H](CN)CC2)CCS1", "enthalpy_above_the_lowest_of_these_kcal_per_mol": 0.5}

## C4H7NO3S

{"isomer": "COC(=O)/C(CS)=N/O", "enthalpy_above_the_lowest_of_these_kcal_per_mol": 0.0}
{"isomer": "COC(=O)/C(CS)=N\\O", "enthalpy_above_the_lowest_of_these_kcal_per_mol": 2.9}

## C17H23N3O

{"isomer": "C[C@H]1CCC[C@H](Oc2cc(NN)cc3ccccc23)CN1", "enthalpy_above_the_lowest_of_these_kcal_per_mol": 0.0}
{"isomer": "C[C@H]1CCC[C@@H](Oc2cc(NN)cc3ccccc23)CN1", "enthalpy_above_the_lowest_of_these_kcal_per_mol": 0.7}